Electron affinities of radicals (calculated, isolated molecules, 298.15 K, ±1.8 kJ/mol)

radical: anion; electron affinity (kJ/mol)
[CH2]C(=O)OC=NO: [CH2-]C(=O)OC=NO; 253
CC(=O)OC=N[O]: CC(=O)OC=N[O-]; 181